# Conformers, computed (gas phase, atoms numbered as in the SMILES, hydrogens last, from a machine-learned potential, ±0.4 kJ/mol)

## Cl[C@@H]1C[C@@H](CC2CC2)[C@@H](/C=N\[C@H]2CNCS2)C1

conformer: shape | energy above the lowest (kJ/mol)
- 1: C3-C4-C5-C6 -64°; C4-C5-C6-C7 -79°; C4-C9-C10-N11 -122°; C10-N11-C12-C13 173° | 0.0
- 2: C3-C4-C5-C6 48°; C4-C5-C6-C7 -98°; C4-C9-C10-N11 -120°; C10-N11-C12-C13 169° | 7.5
- 3: C3-C4-C5-C6 -155°; C4-C5-C6-C7 -16°; C4-C9-C10-N11 -108°; C10-N11-C12-C13 166° | 9.3
- 4: C3-C4-C5-C6 -176°; C4-C5-C6-C7 -106°; C4-C9-C10-N11 -88°; C10-N11-C12-C13 164° | 10.6
- 5: C3-C4-C5-C6 63°; C4-C5-C6-C7 -89°; C4-C9-C10-N11 -160°; C10-N11-C12-C13 152° | 14.0

## Cl[C@@H]1C[C@@H](CC2CC2)[C@H](/C=N\[C@@H]2CNCS2)C1

- 1: C3-C4-C5-C6 -178°; C4-C5-C6-C7 80°; C4-C9-C10-N11 136°; C10-N11-C12-C13 -175° | 0.0
- 2: C3-C4-C5-C6 -177°; C4-C5-C6-C7 -166°; C4-C9-C10-N11 143°; C10-N11-C12-C13 -169° | 0.2
- 3: C3-C4-C5-C6 -65°; C4-C5-C6-C7 88°; C4-C9-C10-N11 116°; C10-N11-C12-C13 -173° | 1.6
- 4: C3-C4-C5-C6 55°; C4-C5-C6-C7 -160°; C4-C9-C10-N11 112°; C10-N11-C12-C13 -173° | 3.3

## COC(=O)CCc1ccco1

- 1: C1-O2-C3-O4 -1°; O2-C3-C5-C6 153°; C3-C5-C6-C7 -70°; C5-C6-C7-C8 105° | 0.0
- 2: C1-O2-C3-O4 -1°; O2-C3-C5-C6 156°; C3-C5-C6-C7 -71°; C5-C6-C7-C8 98° | 0.0
- 3: C1-O2-C3-O4 0°; O2-C3-C5-C6 179°; C3-C5-C6-C7 180°; C5-C6-C7-C8 116° | 0.8
- 4: C1-O2-C3-O4 2°; O2-C3-C5-C6 49°; C3-C5-C6-C7 60°; C5-C6-C7-C8 -106° | 3.4
- 5: C1-O2-C3-O4 -1°; O2-C3-C5-C6 -89°; C3-C5-C6-C7 -179°; C5-C6-C7-C8 113° | 4.8

## COCOC(=O)c1cnc[nH]1

- 1: C1-O2-C3-O4 -68°; O2-C3-O4-C5 -85°; C3-O4-C5-O6 -6°; O4-C5-C7-C8 -1° | 0.0
- 2: C1-O2-C3-O4 -73°; O2-C3-O4-C5 102°; C3-O4-C5-O6 1°; O4-C5-C7-C8 1° | 0.3
- 3: C1-O2-C3-O4 70°; O2-C3-O4-C5 180°; C3-O4-C5-O6 -1°; O4-C5-C7-C8 0° | 2.4
- 4: C1-O2-C3-O4 75°; O2-C3-O4-C5 -102°; C3-O4-C5-O6 -2°; O4-C5-C7-C8 179° | 4.0

## NCC/C=C/[N+](=O)[O-]

- 1: H9-N1-C2-C3 68°; N1-C2-C3-C4 -66°; C2-C3-C4-C5 114°; C4-C5-N6-O7 -177° | 0.0
- 2: H9-N1-C2-C3 -78°; N1-C2-C3-C4 61°; C2-C3-C4-C5 115°; C4-C5-N6-O7 1° | 2.7
- 3: H9-N1-C2-C3 174°; N1-C2-C3-C4 179°; C2-C3-C4-C5 121°; C4-C5-N6-O7 0° | 3.0
- 4: H9-N1-C2-C3 174°; N1-C2-C3-C4 -176°; C2-C3-C4-C5 -119°; C4-C5-N6-O7 0° | 3.0
- 5: H9-N1-C2-C3 -63°; N1-C2-C3-C4 -66°; C2-C3-C4-C5 8°; C4-C5-N6-O7 177° | 3.3

## NCC/C=C\[N+](=O)[O-]

- 1: H9-N1-C2-C3 68°; N1-C2-C3-C4 60°; C2-C3-C4-C5 170°; C4-C5-N6-O7 -173° | 0.0
- 2: H9-N1-C2-C3 74°; N1-C2-C3-C4 60°; C2-C3-C4-C5 97°; C4-C5-N6-O7 158° | 2.4
- 3: H9-N1-C2-C3 -174°; N1-C2-C3-C4 -57°; C2-C3-C4-C5 105°; C4-C5-N6-O7 164° | 2.9
- 4: H9-N1-C2-C3 -78°; N1-C2-C3-C4 58°; C2-C3-C4-C5 93°; C4-C5-N6-O7 161° | 4.1